Conformers (calculated, isolated molecules, atoms numbered as in the SMILES, hydrogens last, from a machine-learned potential, ±0.4 kJ/mol)

CCn1nc(/C(O)=C\c2ncnn2C)cc1C(F)(F)F

| conformer | shape | relative energy (kJ/mol) |
| --- | --- | --- |
| 1 | C1-C2-N3-N4 78°; N4-C5-C6-O7 -2°; C5-C6-O7-H26 1°; C6-C8-C9-N10 1°; C15-C16-C17-F18 -3°; hydrogen bond O7-H···N4 1.96 Å | 0.0 |
| 2 | C1-C2-N3-N4 -77°; N4-C5-C6-O7 -12°; C5-C6-O7-H26 2°; C6-C8-C9-N10 116°; C15-C16-C17-F18 -117°; hydrogen bond O7-H···N4 2.07 Å | 5.6 |
| 3 | C1-C2-N3-N4 79°; N4-C5-C6-O7 -10°; C5-C6-O7-H26 2°; C6-C8-C9-N10 114°; C15-C16-C17-F18 -124°; hydrogen bond O7-H···N4 2.05 Å | 5.7 |

C#C[C@@]1(C)N(C)[C@@H]2C[C@H](SC)CC[C@@]21CC

| conformer | shape | relative energy (kJ/mol) |
| --- | --- | --- |
| 1 | C8-C9-S10-C11 70°; C13-C14-C15-C16 -65° | 0.0 |
| 2 | C8-C9-S10-C11 176°; C13-C14-C15-C16 -66° | 1.2 |
| 3 | C8-C9-S10-C11 -57°; C13-C14-C15-C16 -65° | 1.6 |
| 4 | C8-C9-S10-C11 73°; C13-C14-C15-C16 -70° | 3.6 |
| 5 | C8-C9-S10-C11 155°; C13-C14-C15-C16 143° | 7.0 |

C#C[C@@]1(C)N(C)[C@@H]2C[C@H](SC)CC[C@]21CC

| conformer | shape | relative energy (kJ/mol) |
| --- | --- | --- |
| 1 | C8-C9-S10-C11 168°; C13-C14-C15-C16 59°; N5 on C7 equatorial; S10 on C9 equatorial; C15 on C14 axial; C3 on C14 equatorial | 0.0 |
| 2 | C8-C9-S10-C11 63°; C13-C14-C15-C16 60°; N5 on C7 equatorial; S10 on C9 equatorial; C15 on C14 axial; C3 on C14 equatorial | 0.1 |
| 3 | C8-C9-S10-C11 -61°; C13-C14-C15-C16 59°; N5 on C7 equatorial; S10 on C9 equatorial; C15 on C14 axial; C3 on C14 equatorial | 0.7 |
| 4 | C8-C9-S10-C11 167°; C13-C14-C15-C16 -158°; N5 on C7 equatorial; S10 on C9 equatorial; C15 on C14 axial; C3 on C14 equatorial | 15.0 |
| 5 | C8-C9-S10-C11 -60°; C13-C14-C15-C16 -158°; N5 on C7 equatorial; S10 on C9 equatorial; C15 on C14 axial; C3 on C14 equatorial | 15.9 |

Nc1ccc(/C(O)=C/C(=O)COC(F)(F)F)cc1

| conformer | shape | relative energy (kJ/mol) |
| --- | --- | --- |
| 1 | H19-N1-C2-C3 -24°; C4-C5-C6-O7 173°; C5-C6-O7-H23 179°; C6-C8-C9-O10 0°; C8-C9-C11-O12 5°; hydrogen bond O7-H···O10 1.61 Å | 0.0 |
| 2 | H19-N1-C2-C3 -24°; C4-C5-C6-O7 -179°; C5-C6-O7-H23 -180°; C6-C8-C9-O10 0°; C8-C9-C11-O12 5°; hydrogen bond O7-H···O10 1.61 Å | 1.4 |
| 3 | H19-N1-C2-C3 -159°; C4-C5-C6-O7 -170°; C5-C6-O7-H23 -180°; C6-C8-C9-O10 -1°; C8-C9-C11-O12 178°; hydrogen bond O7-H···O10 1.64 Å | 10.4 |
| 4 | H19-N1-C2-C3 -159°; C4-C5-C6-O7 12°; C5-C6-O7-H23 -180°; C6-C8-C9-O10 0°; C8-C9-C11-O12 -172°; hydrogen bond O7-H···O10 1.63 Å | 10.5 |

Nc1ccc(/C(O)=C\C(=O)COC(F)(F)F)cc1

| conformer | shape | relative energy (kJ/mol) |
| --- | --- | --- |
| 1 | H19-N1-C2-C3 -25°; C4-C5-C6-O7 -45°; C5-C6-O7-H23 -10°; C6-C8-C9-O10 4°; C8-C9-C11-O12 -12° | 0.0 |
| 2 | H19-N1-C2-C3 -159°; C4-C5-C6-O7 43°; C5-C6-O7-H23 11°; C6-C8-C9-O10 5°; C8-C9-C11-O12 25° | 0.9 |
| 3 | H19-N1-C2-C3 26°; C4-C5-C6-O7 128°; C5-C6-O7-H23 -12°; C6-C8-C9-O10 152°; C8-C9-C11-O12 -31° | 2.1 |
| 4 | H19-N1-C2-C3 -25°; C4-C5-C6-O7 -134°; C5-C6-O7-H23 11°; C6-C8-C9-O10 0°; C8-C9-C11-O12 -180° | 4.2 |

O=C(C[C@@H]1CC[C@@H]2CC[C@H]2C1)[C@@]12SCCC[C@@H]1S2

| conformer | shape | relative energy (kJ/mol) |
| --- | --- | --- |
| 1 | O1-C2-C3-C4 -20°; C2-C3-C4-C5 -70°; O1-C2-C12-S13 -133° | 0.0 |
| 2 | O1-C2-C3-C4 -11°; C2-C3-C4-C5 67°; O1-C2-C12-S13 -132° | 5.7 |
| 3 | O1-C2-C3-C4 129°; C2-C3-C4-C5 -68°; O1-C2-C12-S13 -99° | 8.0 |
| 4 | O1-C2-C3-C4 104°; C2-C3-C4-C5 -61°; O1-C2-C12-S13 161° | 8.1 |